# Bond lengths and angles, computed (isolated molecules, atoms numbered as in the SMILES, hydrogens last)

## N#Cc1ccc([C@H](O)/C=C\C(=O)C(N)=O)cc1

| bond | length (Å) |
| --- | --- |
| N1#C2 | 1.158 |
| C2-C3 | 1.434 |
| C3:C4 | 1.394 |
| C4:C5 | 1.389 |
| C5:C6 | 1.391 |
| C6-C7 | 1.508 |
| C7-O8 | 1.412 |
| C7-C9 | 1.516 |
| C9=C10 | 1.343 |
| C10-C11 | 1.464 |
| C11=O12 | 1.222 |
| C11-C13 | 1.537 |
| C13-N14 | 1.344 |
| C13=O15 | 1.215 |
| C6:C16 | 1.396 |
| C16:C17 | 1.385 |
| C17:C3 | 1.397 |
| C4-H18 | 1.080 |
| C5-H19 | 1.079 |
| C7-H20 | 1.096 |
| O8-H21 | 0.964 |
| C9-H22 | 1.084 |
| C10-H23 | 1.080 |
| N14-H24 | 1.002 |
| N14-H25 | 1.004 |
| C16-H26 | 1.083 |
| C17-H27 | 1.080 |

| angle | value (degrees) |
| --- | --- |
| N1-C2-C3 | 179.9 |
| C2-C3-C4 | 120.0 |
| C2-C3-C17 | 119.9 |
| C4-C3-C17 | 120.1 |
| C3-C4-C5 | 120.0 |
| C4-C5-C6 | 120.2 |
| C5-C6-C7 | 121.5 |
| C5-C6-C16 | 119.6 |
| C7-C6-C16 | 118.9 |
| C6-C7-O8 | 109.3 |
| C6-C7-C9 | 110.7 |
| O8-C7-C9 | 111.1 |
| C7-C9-C10 | 125.5 |
| C9-C10-C11 | 123.5 |

## Fc1cccc(C(F)F)c1

| bond | length (Å) |
| --- | --- |
| F1-C2 | 1.341 |
| C2:C3 | 1.383 |
| C3:C4 | 1.390 |
| C4:C5 | 1.390 |
| C5:C6 | 1.391 |
| C6-C7 | 1.501 |
| C7-F8 | 1.357 |
| C7-F9 | 1.358 |
| C6:C10 | 1.392 |
| C10:C2 | 1.382 |
| C3-H11 | 1.079 |
| C4-H12 | 1.080 |
| C5-H13 | 1.079 |
| C7-H14 | 1.090 |
| C10-H15 | 1.079 |

| angle | value (degrees) |
| --- | --- |
| F1-C2-C3 | 118.8 |
| F1-C2-C10 | 118.6 |
| C3-C2-C10 | 122.6 |
| C2-C3-C4 | 118.3 |
| C3-C4-C5 | 120.6 |
| C4-C5-C6 | 119.7 |
| C5-C6-C7 | 120.2 |
| C5-C6-C10 | 120.6 |
| C7-C6-C10 | 119.2 |
| C6-C7-F8 | 110.6 |
| C6-C7-F9 | 110.5 |
| F8-C7-F9 | 107.5 |
| C6-C10-C2 | 118.2 |

## CC(C)(C)CC(=O)O/N=C/S(C)(=O)=O

| bond | length (Å) |
| --- | --- |
| C1-C2 | 1.527 |
| C2-C3 | 1.526 |
| C2-C4 | 1.527 |
| C2-C5 | 1.545 |
| C5-C6 | 1.501 |
| C6=O7 | 1.192 |
| C6-O8 | 1.389 |
| O8-N9 | 1.401 |
| N9=C10 | 1.268 |
| C10-S11 | 1.771 |
| S11-C12 | 1.758 |
| S11=O13 | 1.430 |
| S11=O14 | 1.430 |
| C1-H15 | 1.091 |
| C1-H16 | 1.090 |
| C1-H17 | 1.091 |
| C3-H18 | 1.090 |
| C3-H19 | 1.091 |
| C3-H20 | 1.089 |
| C4-H21 | 1.090 |
| C4-H22 | 1.091 |
| C4-H23 | 1.091 |
| C5-H24 | 1.089 |
| C5-H25 | 1.090 |
| C10-H26 | 1.086 |
| C12-H27 | 1.088 |
| C12-H28 | 1.085 |
| C12-H29 | 1.085 |

| angle | value (degrees) |
| --- | --- |
| C1-C2-C3 | 109.4 |
| C1-C2-C4 | 109.5 |
| C1-C2-C5 | 107.2 |
| C3-C2-C4 | 109.9 |
| C3-C2-C5 | 110.6 |
| C4-C2-C5 | 110.3 |
| C2-C5-C6 | 112.8 |
| C5-C6-O7 | 127.5 |
| C5-C6-O8 | 108.9 |
| O7-C6-O8 | 123.7 |
| C6-O8-N9 | 112.0 |
| O8-N9-C10 | 109.7 |
| N9-C10-S11 | 118.1 |
| C10-S11-C12 | 103.9 |

## N[C@H](CCC(=O)O)Cc1ccccc1

| bond | length (Å) |
| --- | --- |
| N1-C2 | 1.461 |
| C2-C3 | 1.524 |
| C3-C4 | 1.518 |
| C4-C5 | 1.502 |
| C5=O6 | 1.205 |
| C5-O7 | 1.349 |
| C2-C8 | 1.536 |
| C8-C9 | 1.502 |
| C9:C10 | 1.397 |
| C10:C11 | 1.389 |
| C11:C12 | 1.392 |
| C12:C13 | 1.389 |
| C13:C14 | 1.392 |
| C14:C9 | 1.394 |
| N1-H15 | 1.013 |
| N1-H16 | 1.014 |
| C2-H17 | 1.092 |
| C3-H18 | 1.090 |
| C3-H19 | 1.094 |
| C4-H20 | 1.092 |
| C4-H21 | 1.090 |
| O7-H22 | 0.965 |
| C8-H23 | 1.092 |
| C8-H24 | 1.094 |
| C10-H25 | 1.083 |
| C11-H26 | 1.081 |
| C12-H27 | 1.081 |
| C13-H28 | 1.081 |
| C14-H29 | 1.083 |

| angle | value (degrees) |
| --- | --- |
| N1-C2-C3 | 109.0 |
| N1-C2-C8 | 114.1 |
| C3-C2-C8 | 110.4 |
| C2-C3-C4 | 112.9 |
| C3-C4-C5 | 112.6 |
| C4-C5-O6 | 126.3 |
| C4-C5-O7 | 111.6 |
| O6-C5-O7 | 122.1 |
| C2-C8-C9 | 112.3 |
| C8-C9-C10 | 120.1 |
| C8-C9-C14 | 121.4 |
| C10-C9-C14 | 118.4 |
| C9-C10-C11 | 120.9 |
| C10-C11-C12 | 120.1 |